Enthalpies of homolysis of NC=C=CCCCO, computed (gas phase, 298.15 K, ±1.9 kJ/mol)

bond: radicals formed, enthalpy of homolysis (kJ/mol)
- C-C: [CH]=C=CN + [CH2]CCO, 316
- C-N: amino radical ([NH2]) + [CH]=C=CCCCO, 322
- C-C: [CH2]C=C=CN + [CH2]CO, 323
- C-H: NC=C=[C]CCCO + hydrogen atom ([H]), 352
- N-H: [NH]C=C=CCCCO + hydrogen atom ([H]), 359
- C-H: NC=C=C[CH]CCO + hydrogen atom ([H]), 361
- C-C: [CH2]CC=C=CN + [CH2]O, 365
- C-H: N[C]=C=CCCCO + hydrogen atom ([H]), 374
- C-H: NC=C=CCC[CH]O + hydrogen atom ([H]), 394
- C-O: [CH2]CCC=C=CN + hydroxyl radical ([OH]), 398
- C-H: NC=C=CC[CH]CO + hydrogen atom ([H]), 410
- O-H: NC=C=CCCC[O] + hydrogen atom ([H]), 440